Reaction enthalpies from bond strengths, computed (gas phase, 298.15 K, bond dissociation enthalpies in kcal/mol, ±0.5 kcal/mol):

O=C(CCl)OCBr + hydrogen chloride, Cl -> dichloromethane, ClCCl + O=COCBr
Broken: C-C in O=C(CCl)OCBr 88.0, Cl-H in hydrogen chloride, Cl 103.0
Formed: C-Cl in dichloromethane, ClCCl 78.8, C-H in O=COCBr 97.9
ΔH = 191.0 - 176.7 = 14.3 kcal/mol